## Reaction energies, calculated (isolated molecules, 298.15 K, ±3 kJ/mol)

| reaction | type | reaction enthalpy (kJ/mol) | Gibbs energy of reaction (kJ/mol) | log10 K |
| --- | --- | --- | --- | --- |
| C#CC1CC(Cc2ccccc2)OC1=O + C -> C#CC1CC(C)OC1=O + Cc1ccccc1 | exchange of groups with methane | 16.2 | 0.7 | -0.1 |
| C#CC1CC(Cc2ccccc2)OC1=O + O[N+](=O)[O-] -> C#CC1CC(Cc2cccc([N+](=O)[O-])c2)OC1=O + O | nitration of the aromatic ring with nitric acid | -125.4 | -118.5 | 20.8 |
| C#CC1CC(Cc2ccccc2)OC1=O + ClCl -> C#CC1C(=O)OC(Cc2ccccc2)C1Cl + Cl | chlorination of a saturated carbon | -116.3 | -114.6 | 20.1 |
| C#CC1CC(Cc2ccccc2)OC1=O + ClCl -> C#CC1CC(Cl)(Cc2ccccc2)OC1=O + Cl | chlorination of a saturated carbon | -133.3 | -130.9 | 22.9 |
| C#CC1CC(Cc2ccccc2)OC1=O + ClCl -> C#CC1CC(Cc2ccc(Cl)cc2)OC1=O + Cl | chlorination of the aromatic ring | -121.4 | -118.8 | 20.8 |
| C#CC1CC(Cc2ccccc2)OC1=O + C -> C#C + CC1CC(Cc2ccccc2)OC1=O | exchange of groups with methane | 14.0 | 13.7 | -2.4 |
| C#CC1CC(Cc2ccccc2)OC1=O + O[N+](=O)[O-] -> C#CC1CC(Cc2ccccc2[N+](=O)[O-])OC1=O + O | nitration of the aromatic ring with nitric acid | -115.6 | -107.9 | 18.9 |
| C#CC1CC(Cc2ccccc2)OC1=O + ClCl -> C#CC1CC(Cc2ccccc2Cl)OC1=O + Cl | chlorination of the aromatic ring | -123.3 | -119.8 | 21.0 |
| C#CC1CC(Cl)OC1=O + ClCl -> C#CC1CC(Cl)(Cl)OC1=O + Cl | chlorination of a saturated carbon | -106.7 | -103.8 | 18.2 |
| C#CC1CC(Cl)OC1=O + ClCl -> C#CC1(Cl)CC(Cl)OC1=O + Cl | chlorination of a saturated carbon | -93.8 | -91.3 | 16.0 |
| C#CC1CC(Cl)OC1=O + O -> C#CC1CC(O)OC1=O + Cl | exchange of chlorine for hydroxyl | -9.2 | -6.7 | 1.2 |
| C#CC1CC(Cl)OC1=O + [H][H] -> C=CC1CC(Cl)OC1=O | hydrogenation of the C#C bond to C=C | -180.8 | -143.0 | 25.0 |
| C#CC1CC(Cl)OC1=O + C -> C#C + CC1CC(Cl)OC1=O | exchange of groups with methane | 10.5 | 10.9 | -1.9 |
| C#CC1CC(Cl)OC1=O -> C#CC1C=COC1=O + Cl | loss of hydrogen chloride | 70.0 | 24.6 | -4.3 |
| C#CC1CC(F)C(=O)O1 + C -> C#C + CC1CC(F)C(=O)O1 | exchange of groups with methane | 4.1 | 4.6 | -0.8 |
| C#CC1CC(F)C(=O)O1 + ClCl -> C#CC1OC(=O)C(F)C1Cl + Cl | chlorination of a saturated carbon | -108.1 | -106.2 | 18.6 |
| C#CC1CC(F)C(=O)O1 + [H][H] -> C=CC1CC(F)C(=O)O1 | hydrogenation of the C#C bond to C=C | -185.2 | -148.2 | 26.0 |
| C#CC1CC(F)C(=O)O1 + ClCl -> C#CC1CC(F)(Cl)C(=O)O1 + Cl | chlorination of a saturated carbon | -116.8 | -113.8 | 19.9 |
| C#CC1CC(N(C)C)C(=O)O1 + ClCl -> C#CC1OC(=O)C(N(C)C)C1Cl + Cl | chlorination of a saturated carbon | -114.6 | -112.4 | 19.7 |
| C#CC1CC(N(C)C)C(=O)O1 + C -> C#C + CC1CC(N(C)C)C(=O)O1 | exchange of groups with methane | 6.5 | 6.9 | -1.2 |
| C#CC1CC(N(C)C)C(=O)O1 + ClCl -> C#CC1CC(Cl)(N(C)C)C(=O)O1 + Cl | chlorination of a saturated carbon | -141.2 | -137.6 | 24.1 |
| C#CC1CC(N(C)C)C(=O)O1 + [H][H] -> C=CC1CC(N(C)C)C(=O)O1 | hydrogenation of the C#C bond to C=C | -183.3 | -145.1 | 25.4 |
| C#CC1CC(N)C(=O)O1 + ClCl -> C#CC1OC(=O)C(N)C1Cl + Cl | chlorination of a saturated carbon | -114.2 | -111.2 | 19.5 |
| C#CC1CC(N)C(=O)O1 + ClCl -> C#CC1CC(N)(Cl)C(=O)O1 + Cl | chlorination of a saturated carbon | -138.0 | -133.8 | 23.4 |
| C#CC1CC(N)C(=O)O1 + C -> C#C + CC1CC(N)C(=O)O1 | exchange of groups with methane | 5.9 | 6.5 | -1.1 |
| C#CC1CC(N)C(=O)O1 + [H][H] -> C=CC1CC(N)C(=O)O1 | hydrogenation of the C#C bond to C=C | -183.5 | -146.5 | 25.7 |
| C#CC1CC(O)OC1=O -> C#CC1CC(=O)OC1=O + [H][H] | loss of hydrogen from the alcohol | 45.0 | 7.5 | -1.3 |
| C#CC1CC(O)OC1=O + [H][H] -> C=CC1CC(O)OC1=O | hydrogenation of the C#C bond to C=C | -179.6 | -141.7 | 24.8 |
| C#CC1CC(O)OC1=O -> C#CC1C=COC1=O + O | loss of water | 79.1 | 31.3 | -5.5 |
| C#CC1CC(O)OC1=O + C -> C#C + CC1CC(O)OC1=O | exchange of groups with methane | 12.4 | 12.7 | -2.2 |
| C#CC1CC(O)OC1=O + ClCl -> C#CC1(Cl)CC(O)OC1=O + Cl | chlorination of a saturated carbon | -97.3 | -93.4 | 16.4 |
| C#CC1CC(O)OC1=O + ClCl -> C#CC1C(=O)OC(O)C1Cl + Cl | chlorination of a saturated carbon | -109.1 | -105.6 | 18.5 |
| C#CC1CC(OC(C)=O)C(=O)O1 + [H][H] -> C=CC1CC(OC(C)=O)C(=O)O1 | hydrogenation of the C#C bond to C=C | -185.1 | -148.0 | 25.9 |
| C#CC1CC(OC(C)=O)C(=O)O1 + ClCl -> C#CC1CC(OC(=O)CCl)C(=O)O1 + Cl | chlorination of a saturated carbon | -93.9 | -89.6 | 15.7 |
| C#CC1CC(OC(C)=O)C(=O)O1 + ClCl -> C#CC1(Cl)CC(OC(C)=O)C(=O)O1 + Cl | chlorination of a saturated carbon | -116.9 | -113.1 | 19.8 |
| C#CC1CC(OC(C)=O)C(=O)O1 + O -> C#CC1CC(O)C(=O)O1 + CC(=O)O | hydrolysis of the C(=O)-O bond | 1.6 | -3.4 | 0.6 |
| C#CC1CC(OC(C)=O)C(=O)O1 + C -> C#C + CC(=O)OC1CC(C)OC1=O | exchange of groups with methane | 4.2 | 4.6 | -0.8 |
| C#CC1CC(OC(C)=O)OC1=O + ClCl -> C#CC1CC(OC(=O)CCl)OC1=O + Cl | chlorination of a saturated carbon | -92.8 | -88.6 | 15.5 |
| C#CC1CC(OC(C)=O)OC1=O + C -> C#C + CC(=O)OC1CC(C)C(=O)O1 | exchange of groups with methane | 11.6 | 11.6 | -2.0 |
| C#CC1CC(OC(C)=O)OC1=O + O -> C#CC1CC(O)OC1=O + CC(=O)O | hydrolysis of the C(=O)-O bond | -1.3 | -7.0 | 1.2 |
| C#CC1CC(OC(C)=O)OC1=O + ClCl -> C#CC1C(=O)OC(OC(C)=O)C1Cl + Cl | chlorination of a saturated carbon | -107.4 | -104.5 | 18.3 |
| C#CC1CC(OC(C)=O)OC1=O + [H][H] -> C=CC1CC(OC(C)=O)OC1=O | hydrogenation of the C#C bond to C=C | -180.1 | -142.4 | 24.9 |
| C#CC1CC(OC)OC1=O + [H][H] -> C=CC1CC(OC)OC1=O | hydrogenation of the C#C bond to C=C | -179.4 | -141.4 | 24.8 |
| C#CC1CC(OC)OC1=O + ClCl -> C#CC1(Cl)CC(OC)OC1=O + Cl | chlorination of a saturated carbon | -97.7 | -95.2 | 16.7 |
| C#CC1CC(OC)OC1=O + C -> C#C + COC1CC(C)C(=O)O1 | exchange of groups with methane | 12.8 | 13.1 | -2.3 |
| C#CC1CC(OC)OC1=O + ClCl -> C#CC1CC(OCCl)OC1=O + Cl | chlorination of a saturated carbon | -123.6 | -120.4 | 21.1 |
| C#CC1CC(S(C)(=O)=O)OC1=O + C -> C#C + CC1CC(S(C)(=O)=O)OC1=O | exchange of groups with methane | 10.6 | 10.7 | -1.9 |
| C#CC1CC(S(C)(=O)=O)OC1=O + [H][H] -> C=CC1CC(S(C)(=O)=O)OC1=O | hydrogenation of the C#C bond to C=C | -180.7 | -142.8 | 25.0 |
| C#CC1CC(S(C)(=O)=O)OC1=O + ClCl -> C#CC1(Cl)CC(S(C)(=O)=O)OC1=O + Cl | chlorination of a saturated carbon | -93.7 | -91.2 | 16.0 |
| C#CC1CC(S(C)(=O)=O)OC1=O + ClCl -> C#CC1CC(S(=O)(=O)CCl)OC1=O + Cl | chlorination of a saturated carbon | -84.7 | -82.0 | 14.4 |
| C#CC1CC([N+](=O)[O-])C(=O)O1 + 3 [H][H] -> C#CC1CC(N)C(=O)O1 + 2 O | reduction of the nitro group with hydrogen | -461.4 | -447.6 | 78.4 |
| C#CC1CC([N+](=O)[O-])C(=O)O1 + C -> C#C + CC1CC([N+](=O)[O-])C(=O)O1 | exchange of groups with methane | 2.9 | 3.5 | -0.6 |
| C#CC1CC([N+](=O)[O-])C(=O)O1 + [H][H] -> C=CC1CC([N+](=O)[O-])C(=O)O1 | hydrogenation of the C#C bond to C=C | -186.3 | -149.2 | 26.1 |
| C#CC1CC([N+](=O)[O-])C(=O)O1 + ClCl -> C#CC1(Cl)CC([N+](=O)[O-])C(=O)O1 + Cl | chlorination of a saturated carbon | -114.0 | -111.1 | 19.5 |
| C#CC1CC([N+](=O)[O-])C(=O)O1 + ClCl -> C#CC1CC(Cl)([N+](=O)[O-])C(=O)O1 + Cl | chlorination of a saturated carbon | -94.9 | -91.5 | 16.0 |
| C#CC1CC([N+](=O)[O-])OC1=O + ClCl -> C#CC1C(=O)OC([N+](=O)[O-])C1Cl + Cl | chlorination of a saturated carbon | -102.0 | -98.5 | 17.3 |
| C#CC1CC([N+](=O)[O-])OC1=O + 3 [H][H] -> C#CC1CC(N)OC1=O + 2 O | reduction of the nitro group with hydrogen | -470.7 | -456.3 | 79.9 |
| C#CC1CC([N+](=O)[O-])OC1=O + C -> C#C + CC1CC([N+](=O)[O-])OC1=O | exchange of groups with methane | 8.7 | 9.2 | -1.6 |
| C#CC1CC([N+](=O)[O-])OC1=O + [H][H] -> C=CC1CC([N+](=O)[O-])OC1=O | hydrogenation of the C#C bond to C=C | -182.0 | -144.1 | 25.2 |
| C#CC1CC([N+](=O)[O-])OC1=O + ClCl -> C#CC1CC(Cl)([N+](=O)[O-])OC1=O + Cl | chlorination of a saturated carbon | -99.1 | -95.5 | 16.7 |